Computed conformers (gas phase, atoms numbered as in the SMILES, hydrogens last, ±0.4 kJ/mol):

**CN(/C=C\c1ccc(F)cc1)CO**

conformer: shape, energy above the lowest (kJ/mol)
1: C1-N2-C3-C4 -171°; C3-C4-C5-C6 37°; C1-N2-C12-O13 77°; N2-C12-O13-H25 70°, 0.0
2: C1-N2-C3-C4 55°; C3-C4-C5-C6 28°; C1-N2-C12-O13 69°; N2-C12-O13-H25 -73°, 0.3
3: C1-N2-C3-C4 12°; C3-C4-C5-C6 -138°; C1-N2-C12-O13 -76°; N2-C12-O13-H25 174°, 5.6
4: C1-N2-C3-C4 140°; C3-C4-C5-C6 -46°; C1-N2-C12-O13 61°; N2-C12-O13-H25 60°, 5.9
5: C1-N2-C3-C4 -15°; C3-C4-C5-C6 90°; C1-N2-C12-O13 -68°; N2-C12-O13-H25 170°, 8.7

**CN(/C=C/c1ccc(F)cc1)CS(C)(=O)=O**

1: C1-N2-C3-C4 0°; C3-C4-C5-C6 155°; C1-N2-C12-S13 71°; N2-C12-S13-C14 63°, 0.0
2: C1-N2-C3-C4 2°; C3-C4-C5-C6 -165°; C1-N2-C12-S13 71°; N2-C12-S13-C14 62°, 1.8
3: C1-N2-C3-C4 -5°; C3-C4-C5-C6 25°; C1-N2-C12-S13 85°; N2-C12-S13-C14 60°, 6.3
4: C1-N2-C3-C4 4°; C3-C4-C5-C6 -154°; C1-N2-C12-S13 94°; N2-C12-S13-C14 -51°, 7.8
5: C1-N2-C3-C4 -172°; C3-C4-C5-C6 -21°; C1-N2-C12-S13 76°; N2-C12-S13-C14 66°, 8.4